Geometry (calculated, gas phase, Å, at the energy minimum)

41
C17H17N5O2
H 2.711 -2.069 -0.978
C -2.092 -1.074 -2.873
H 1.216 -2.730 -1.683
C 1.214 1.531 -0.164
C -0.744 -1.096 -2.545
N 4.557 -1.014 2.436
H -4.589 0.286 -0.024
C 3.098 0.656 1.553
C -3.044 -0.725 -1.917
H -3.143 -1.702 1.779
C 1.518 3.746 0.771
C -3.681 -0.096 0.441
C 1.846 2.367 0.771
C -0.347 -0.780 -1.246
H -4.779 -1.079 2.013
N 1.036 -0.815 -0.911
C 0.129 3.492 -1.018
N 2.531 -0.264 0.732
C 0.349 2.139 -1.098
H -0.135 1.567 -1.874
H 4.592 0.931 3.131
H -4.092 -0.693 -2.183
C -2.658 -0.410 -0.615
N 0.688 4.299 -0.082
N 2.790 1.927 1.653
C 4.161 0.199 2.457
H -2.402 -1.310 -3.881
H -0.983 -0.226 0.722
H -0.525 3.980 -1.726
H 0.005 -1.335 -3.287
C -4.035 -1.334 1.262
C 1.586 0.136 -0.090
H -3.973 -2.613 -0.194
C -1.302 -0.459 -0.287
O -4.614 -2.356 0.472
C 1.635 -2.149 -0.867
O 5.573 -1.202 3.372
H 1.427 -2.645 0.082
H 1.989 4.380 1.511
H -3.298 0.673 1.115
H 5.780 -2.134 3.270
SMILES: CN(c1cccc(CCO)c1)c1nc(/C=N/O)nc2cnccc12

30
C11H11FN4O2S
C -0.321 1.291 2.453
C -3.077 0.357 -0.858
N -0.070 0.417 1.308
H -3.294 1.314 -2.790
H -1.396 1.327 2.607
H 0.497 1.827 -0.891
S 0.478 -2.221 -0.536
O 1.296 -3.304 -0.979
C -0.500 1.411 -0.868
N 2.162 0.570 1.844
H 4.163 0.698 2.256
C -2.228 0.110 0.213
H 0.066 -2.119 -2.697
H 3.252 -2.078 -0.623
O -0.588 -2.422 0.388
C -2.652 1.118 -1.945
H -4.076 -0.056 -0.856
C 3.424 0.213 1.632
C 2.931 -1.297 0.050
H -1.066 -1.222 -1.810
C 1.574 -1.041 0.193
H -2.535 -0.514 1.039
C -0.936 0.630 0.199
F -0.945 2.369 -2.958
H 0.164 0.884 3.333
N 3.882 -0.656 0.737
C -1.368 1.631 -1.922
C 1.213 -0.010 1.098
H 0.055 2.301 2.281
N -0.105 -1.525 -1.899
SMILES: CN(c1cccc(F)c1)c1ncncc1S(N)(=O)=O

45
C18H23N3O
H -3.249 2.032 0.483
C -3.821 -1.204 2.874
H -4.579 -0.466 3.138
C 3.716 -1.096 -2.584
C 5.821 -0.031 -3.081
H 6.738 0.011 -3.650
C 0.492 2.964 -0.652
H 5.098 -1.804 -4.054
H -1.834 -1.381 3.741
H -0.322 -1.334 -0.485
H -2.547 2.407 2.065
H -4.473 -2.475 1.200
C 4.380 0.874 -1.367
C -2.174 -1.807 -0.516
H 6.270 1.711 -1.911
H 1.881 -1.169 -0.773
C -2.384 -0.679 3.116
H 4.200 1.593 -0.581
C 5.553 0.927 -2.109
H -4.010 -2.079 3.493
C 1.356 0.758 -0.581
H -2.488 -0.859 -0.969
C 3.444 -0.132 -1.612
C -2.418 -1.759 0.978
H 2.990 -1.877 -2.772
C -1.690 -0.634 1.744
H 2.361 2.401 -1.565
O -0.825 -2.093 -0.827
H -2.050 -2.699 1.403
H -1.392 3.247 0.322
C -3.880 -1.580 1.382
C -0.619 2.546 0.057
H -4.325 -0.775 0.792
H 0.567 3.999 -0.954
H -0.631 -0.858 1.835
N 0.281 0.324 0.091
C 4.901 -1.049 -3.306
N -1.769 0.685 1.105
H -3.665 1.057 1.883
C 1.511 2.083 -0.986
N 2.267 -0.243 -0.856
H -2.355 0.284 3.624
H -2.777 -2.600 -0.960
C -2.857 1.594 1.402
C -0.694 1.186 0.419
SMILES: CN(c1cccc(Nc2ccccc2)n1)[C@H]1CCC[C@H]1CO

29
C10H10N8O
N 2.080 2.114 -1.743
N -1.433 1.319 3.050
H -0.334 -3.060 0.598
C -0.280 -0.921 0.603
N 0.173 2.538 -3.502
H -0.592 -2.407 -1.606
C -0.633 0.202 1.390
C 1.163 0.281 -0.859
N -1.023 2.203 2.112
N -0.543 1.547 1.111
C 2.258 0.677 -0.138
C -0.572 -2.163 1.149
H 1.128 -2.619 -1.191
C 0.098 1.344 -2.893
H 0.891 3.191 -3.244
C -1.218 0.040 2.646
C -1.503 -1.212 3.206
C 0.373 -1.910 -1.543
O -0.679 0.455 -3.139
H -1.961 -1.327 4.176
H -1.367 -3.292 2.788
N 1.079 1.205 -1.863
N 0.260 -0.757 -0.665
N 2.782 1.797 -0.704
H 0.636 -1.560 -2.535
H -0.440 2.703 -4.276
H 2.669 0.241 0.753
H -1.840 1.665 3.899
C -1.170 -2.294 2.420
SMILES: CN(c1cccc2[nH]nnc12)c1cnnn1C(N)=O

42
C17H23NS
H -0.055 4.278 -2.331
H -1.506 -1.119 0.982
C 0.422 -3.073 -1.991
H 1.823 -1.728 1.779
C 0.114 -1.047 -0.413
S -0.564 -4.160 -0.938
C -0.496 3.305 -2.123
C -2.241 3.129 1.306
C -2.169 3.678 0.027
C -0.825 -1.828 0.504
H 3.122 -0.794 1.062
H 1.184 -3.706 -2.448
C 0.477 0.257 2.778
C 2.154 -1.249 0.861
H -1.495 1.763 2.755
C 1.067 -1.911 -1.248
H -0.266 -2.330 1.297
H 1.647 0.422 -0.346
H -2.324 -3.392 0.420
H 1.491 -1.252 -2.014
C -1.631 -2.878 -0.245
H 2.017 -3.296 0.124
C -0.267 2.191 -0.336
C -1.154 3.166 -0.764
H -0.219 -2.698 -2.791
H -0.399 -0.371 2.980
H 0.418 1.137 3.415
H 0.516 1.294 -2.221
C 2.195 -2.297 -0.273
H -0.496 -0.412 -1.060
H 1.549 2.571 -1.547
H -2.213 -2.426 -1.051
C -0.317 1.635 0.949
C 1.132 -0.209 0.382
C 0.523 2.215 -1.636
C -1.358 2.143 1.754
H 1.369 -0.290 3.065
H -1.107 3.000 -2.971
N 0.588 0.684 1.401
H 3.158 -2.314 -0.782
H -3.009 3.467 1.990
H -2.856 4.444 -0.301
SMILES: CN(c1cccc2c1CC2)[C@H]1CC[C@H]2CSCC[C@H]21